Computed vibrations of Cc1ccc([C@H]2C[C@H]2/C=C/[C@@H]2CO2)cc1, C14H16O (gas phase, harmonic)

Harmonic vibrations (cm^-1): 17, 25, 27, 56, 99, 106, 132, 175, 195, 270, 324, 340, 365, 385, 414, 429, 476, 499, 532, 599, 651, 692, 736, 810, 814, 833, 838, 854, 854, 860, 884, 926, 961, 964, 984, 986, 1000, 1017, 1039, 1064, 1065, 1076, 1097, 1128, 1131, 1142, 1161, 1175, 1193, 1201, 1217, 1241, 1250, 1271, 1279, 1316, 1327, 1338, 1375, 1405, 1418, 1437, 1456, 1496, 1497, 1501, 1530, 1559, 1618, 1666, 1723, 3038, 3105, 3105, 3127, 3136, 3141, 3143, 3150, 3155, 3167, 3168, 3169, 3184, 3188, 3200, 3235
Zero-point energy: 164.3 kcal/mol
Entropy at 298.15 K (vibrations below 60 cm^-1 counted as 60): 507.8 J/(mol K)
Rotational constants (GHz): 0.846, 0.312, 0.250